Isomers (computed, isolated molecules, 298.15 K, machine-learned potential, ±1.4 kJ/mol)

C15H19N5O2

isomer                                          ΔH relative to the lowest isomer listed (kJ/mol)
O=C(Nc1ccccc1)[C@@H](O)C[C@@H]1CCCc2[nH]nnc2N1  12.6
O=C(Nc1ccccc1)[C@@H](O)C[C@H]1CCCc2[nH]nnc2N1   0.0

C11H16BF3N3O4P

isomer                                                   ΔH relative to the lowest isomer listed (kJ/mol)
CP(C)[C@@H](O)[C@@]1(B(O)O)C[C@H](OC(F)(F)F)Cc2nncnc21   14.4
CP(C)[C@@H](O)[C@@]1(B(O)O)C[C@@H](OC(F)(F)F)Cc2nncnc21  10.6
CP(C)[C@@H](O)[C@]1(B(O)O)C[C@@H](OC(F)(F)F)Cc2nncnc21   2.9
CP(C)[C@@H](O)[C@]1(B(O)O)C[C@H](OC(F)(F)F)Cc2nncnc21    0.0